Relaxed molecules: calculated positions (Å); atoms in the order of the SMILES, hydrogens last

29
C16H11FS
F 1.025 6.144 -2.509
C 0.953 4.906 -1.995
C 1.978 4.461 -1.179
C 1.896 3.182 -0.646
C 0.810 2.348 -0.935
C 0.756 0.994 -0.379
C 1.799 0.180 -0.019
C 1.379 -1.076 0.483
C 0.014 -1.221 0.507
C -0.771 -2.374 0.955
C -0.192 -3.649 0.988
C -0.921 -4.745 1.425
C -2.246 -4.595 1.822
C -2.833 -3.336 1.783
C -2.102 -2.234 1.358
S -0.750 0.204 -0.094
C -0.203 2.836 -1.765
C -0.141 4.117 -2.297
H 2.810 5.113 -0.959
H 2.676 2.833 0.016
H 2.834 0.467 -0.129
H 2.058 -1.840 0.829
H 0.828 -3.779 0.654
H -0.457 -5.722 1.443
H -2.815 -5.451 2.157
H -3.861 -3.208 2.093
H -2.563 -1.255 1.352
H -1.042 2.200 -2.014
H -0.917 4.500 -2.943

Bonds of each atom but hydrogen, with their lengths:
F1: C2 1.342
C2: F1 1.342, C3 1.384, C18 1.382
C3: C2 1.384, C4 1.388, H19 1.080
C4: C3 1.388, C5 1.399, H20 1.081
C5: C4 1.399, C6 1.465, C17 1.398
C6: C5 1.465, C7 1.371, S16 1.724
C7: C6 1.371, C8 1.416, H21 1.080
C8: C7 1.416, C9 1.373, H22 1.079
C9: C8 1.373, C10 1.465, S16 1.725
C10: C9 1.465, C11 1.401, C15 1.398
C11: C10 1.401, C12 1.387, H23 1.081
C12: C11 1.387, C13 1.391, H24 1.082
C13: C12 1.391, C14 1.390, H25 1.081
C14: C13 1.390, C15 1.389, H26 1.081
C15: C10 1.398, C14 1.389, H27 1.082
S16: C6 1.724, C9 1.725
C17: C5 1.398, C18 1.388, H28 1.082
C18: C2 1.382, C17 1.388, H29 1.080

Aromatic bonds: C2:C3, C2:C18, C3:C4, C4:C5, C5:C17, C6:C7, C6:S16, C7:C8, C8:C9, C9:S16, C10:C11, C10:C15, C11:C12, C12:C13, C13:C14, C14:C15, C17:C18

SMILES: Fc1ccc(-c2ccc(-c3ccccc3)s2)cc1


15
C7H7N
C -1.997 -1.694 -2.205
C -1.748 -0.989 -1.094
C -0.429 -0.515 -0.734
C -0.169 0.191 0.385
C 1.151 0.658 0.727
C 1.417 1.362 1.844
C 2.732 1.815 2.156
N 3.796 2.188 2.425
H -2.993 -2.035 -2.443
H -1.204 -1.944 -2.896
H -2.557 -0.750 -0.414
H 0.385 -0.748 -1.412
H -0.979 0.427 1.068
H 1.959 0.427 0.043
H 0.637 1.611 2.550

Bonds of each atom but hydrogen, with their lengths:
C1: C2 1.339, H9 1.079, H10 1.081
C2: C1 1.339, C3 1.447, H11 1.084
C3: C2 1.447, C4 1.348, H12 1.085
C4: C3 1.348, C5 1.441, H13 1.085
C5: C4 1.441, C6 1.347, H14 1.084
C6: C5 1.347, C7 1.425, H15 1.081
C7: C6 1.425, N8 1.159
N8: C7 1.159

Double bonds: C1=C2, C3=C4, C5=C6
Triple bond: C7#N8

SMILES: C=C/C=C/C=C/C#N


28
C14H11NOS
N -4.010 2.729 -2.477
C -3.037 2.355 -1.971
C -1.832 1.890 -1.346
C -1.788 1.712 0.037
C -0.620 1.261 0.634
C 0.509 0.978 -0.134
C 1.754 0.411 0.506
C 2.972 1.130 -0.032
O 3.857 0.594 -0.651
C 1.858 -1.108 0.301
C 0.674 -1.828 0.860
C -0.401 -2.335 0.185
C -1.399 -2.874 1.043
C -1.069 -2.759 2.361
S 0.458 -2.006 2.561
C 0.454 1.160 -1.517
C -0.706 1.616 -2.126
H -2.664 1.922 0.632
H -0.589 1.108 1.704
H 1.709 0.632 1.577
H 3.000 2.217 0.168
H 2.786 -1.459 0.749
H 1.927 -1.317 -0.766
H -0.472 -2.314 -0.893
H -2.316 -3.326 0.698
H -1.626 -3.090 3.220
H 1.321 0.939 -2.126
H -0.748 1.758 -3.195

Bonds of each atom but hydrogen, with their lengths:
N1: C2 1.159
C2: N1 1.159, C3 1.435
C3: C2 1.435, C4 1.395, C17 1.397
C4: C3 1.395, C5 1.387, H18 1.080
C5: C4 1.387, C6 1.394, H19 1.081
C6: C5 1.394, C7 1.510, C16 1.396
C7: C6 1.510, C8 1.513, C10 1.536, H20 1.094
C8: C7 1.513, O9 1.206, H21 1.106
O9: C8 1.206
C10: C7 1.536, C11 1.494, H22 1.089, H23 1.089
C11: C10 1.494, C12 1.367, S15 1.724
C12: C11 1.367, C13 1.422, H24 1.081
C13: C12 1.422, C14 1.364, H25 1.079
C14: C13 1.364, S15 1.714, H26 1.076
S15: C11 1.724, C14 1.714
C16: C6 1.396, C17 1.387, H27 1.082
C17: C3 1.397, C16 1.387, H28 1.079

Double bond: C8=O9
Triple bond: N1#C2
Aromatic bonds: C3:C4, C3:C17, C4:C5, C5:C6, C6:C16, C11:C12, C11:S15, C12:C13, C13:C14, C14:S15, C16:C17

SMILES: N#Cc1ccc([C@H](C=O)Cc2cccs2)cc1


14
C4H8ClN
C 1.100 -1.026 1.655
C 0.684 -1.154 0.200
N 0.452 0.168 -0.360
C -0.706 0.413 -0.810
C -1.015 1.750 -1.396
Cl -2.442 2.450 -0.577
H 1.965 -0.373 1.742
H 1.352 -2.001 2.069
H 0.290 -0.599 2.246
H -0.202 -1.793 0.106
H 1.491 -1.612 -0.374
H -1.519 -0.321 -0.794
H -1.273 1.675 -2.450
H -0.178 2.423 -1.256

Bonds of each atom but hydrogen, with their lengths:
C1: C2 1.519, H7 1.087, H8 1.089, H9 1.090
C2: C1 1.519, N3 1.454, H10 1.096, H11 1.091
N3: C2 1.454, C4 1.266
C4: N3 1.266, C5 1.492, H12 1.095
C5: C4 1.492, Cl6 1.788, H13 1.088, H14 1.083
Cl6: C5 1.788

Double bond: N3=C4

SMILES: CC/N=C/CCl


20
C6H11O2P
C 1.618 1.071 0.410
C 0.547 0.183 -0.165
C 0.586 -1.161 -0.131
C 1.677 -1.935 0.478
O 2.628 -1.507 1.087
O 1.496 -3.263 0.278
P -0.775 1.082 -1.035
C -1.482 2.001 0.393
C -2.074 -0.190 -1.248
H 1.598 1.033 1.499
H 2.607 0.740 0.105
H 1.475 2.104 0.094
H -0.203 -1.754 -0.569
H 2.245 -3.696 0.705
H -1.792 1.329 1.193
H -2.345 2.568 0.048
H -0.752 2.708 0.782
H -1.786 -0.901 -2.021
H -2.980 0.313 -1.583
H -2.287 -0.726 -0.322

Bonds of each atom but hydrogen, with their lengths:
C1: C2 1.505, H10 1.090, H11 1.087, H12 1.090
C2: C1 1.505, C3 1.345, P7 1.820
C3: C2 1.345, C4 1.470, H13 1.080
C4: C3 1.470, O5 1.208, O6 1.355
O5: C4 1.208
O6: C4 1.355, H14 0.965
P7: C2 1.820, C8 1.839, C9 1.831
C8: P7 1.839, H15 1.090, H16 1.089, H17 1.088
C9: P7 1.831, H18 1.089, H19 1.089, H20 1.091

Double bonds: C2=C3, C4=O5

SMILES: C/C(=C\C(=O)O)P(C)C


28
C11H12BClO3
C -1.058 2.065 2.074
C -1.457 0.847 2.441
O -1.348 -0.315 1.748
C -0.809 -0.226 0.432
C -1.149 -1.534 -0.218
C -1.608 -1.716 -1.464
B -1.949 -0.638 -2.537
O -1.624 0.677 -2.361
O -2.581 -0.967 -3.703
C 0.696 -0.042 0.448
C 1.326 0.574 -0.630
C 2.709 0.701 -0.662
C 3.458 0.206 0.397
Cl 5.183 0.362 0.365
C 2.848 -0.409 1.482
C 1.463 -0.531 1.501
H -1.243 2.884 2.751
H -0.552 2.275 1.145
H -1.940 0.666 3.391
H -1.275 0.602 -0.100
H -0.966 -2.390 0.424
H -1.773 -2.753 -1.746
H -1.927 1.207 -3.102
H -2.789 -1.898 -3.775
H 0.730 0.952 -1.449
H 3.205 1.179 -1.495
H 3.450 -0.781 2.297
H 0.977 -0.998 2.346

Bonds of each atom but hydrogen, with their lengths:
C1: C2 1.333, H17 1.079, H18 1.079
C2: C1 1.333, O3 1.357, H19 1.081
O3: C2 1.357, C4 1.425
C4: O3 1.425, C5 1.500, C10 1.516, H20 1.089
C5: C4 1.500, C6 1.340, H21 1.086
C6: C5 1.340, B7 1.559, H22 1.087
B7: C6 1.559, O8 1.366, O9 1.366
O8: B7 1.366, H23 0.960
O9: B7 1.366, H24 0.957
C10: C4 1.516, C11 1.392, C16 1.391
C11: C10 1.392, C12 1.389, H25 1.081
C12: C11 1.389, C13 1.388, H26 1.081
C13: C12 1.388, Cl14 1.732, C15 1.388
Cl14: C13 1.732
C15: C13 1.388, C16 1.390, H27 1.079
C16: C10 1.391, C15 1.390, H28 1.081

Double bonds: C1=C2, C5=C6
Aromatic bonds: C10:C11, C10:C16, C11:C12, C12:C13, C13:C15, C15:C16

SMILES: C=CO[C@H](/C=C\B(O)O)c1ccc(Cl)cc1


21
C4H11O4PS
C 0.701 0.816 -3.188
S 1.969 1.082 -1.934
C 1.517 -0.204 -0.751
C 0.240 0.122 0.008
O 0.362 1.389 0.650
C -0.049 -0.907 1.090
P -1.593 -0.526 1.938
O -2.748 -0.535 1.043
O -1.285 0.796 2.737
O -1.691 -1.574 3.126
H 0.769 -0.195 -3.584
H 0.901 1.524 -3.988
H -0.297 0.999 -2.800
H 2.350 -0.267 -0.051
H 1.423 -1.160 -1.268
H -0.607 0.146 -0.684
H 0.717 2.003 -0.005
H 0.772 -0.943 1.807
H -0.163 -1.892 0.636
H -0.782 1.405 2.172
H -2.504 -2.081 3.045

Bonds of each atom but hydrogen, with their lengths:
C1: S2 1.803, H11 1.088, H12 1.087, H13 1.086
S2: C1 1.803, C3 1.805
C3: S2 1.805, C4 1.521, H14 1.090, H15 1.091
C4: C3 1.521, O5 1.426, C6 1.521, H16 1.094
O5: C4 1.426, H17 0.965
C6: C4 1.521, P7 1.802, H18 1.091, H19 1.091
P7: C6 1.802, O8 1.461, O9 1.575, O10 1.587
O8: P7 1.461
O9: P7 1.575, H20 0.971
O10: P7 1.587, H21 0.962

Double bond: P7=O8

SMILES: CSC[C@H](O)CP(=O)(O)O


27
C11H15Cl
C 2.629 1.186 1.141
C 1.545 0.702 0.186
C 2.088 0.616 -1.236
C 0.333 1.628 0.284
C -0.850 1.190 -0.568
Cl -2.183 2.391 -0.351
C -1.348 -0.191 -0.248
C -1.373 -1.165 -1.240
C -1.786 -2.463 -0.951
C -2.182 -2.792 0.338
C -2.170 -1.818 1.335
C -1.756 -0.527 1.043
H 2.260 1.234 2.166
H 2.969 2.185 0.861
H 3.492 0.521 1.121
H 1.234 -0.300 0.498
H 2.995 0.011 -1.264
H 1.373 0.165 -1.923
H 2.339 1.611 -1.611
H 0.004 1.690 1.323
H 0.620 2.639 -0.018
H -0.605 1.247 -1.626
H -1.070 -0.908 -2.247
H -1.800 -3.210 -1.732
H -2.503 -3.798 0.567
H -2.487 -2.068 2.337
H -1.765 0.231 1.816

Bonds of each atom but hydrogen, with their lengths:
C1: C2 1.524, H13 1.090, H14 1.092, H15 1.090
C2: C1 1.524, C3 1.525, C4 1.528, H16 1.095
C3: C2 1.525, H17 1.091, H18 1.089, H19 1.093
C4: C2 1.528, C5 1.522, H20 1.092, H21 1.093
C5: C4 1.522, Cl6 1.807, C7 1.503, H22 1.087
Cl6: C5 1.807
C7: C5 1.503, C8 1.390, C12 1.395
C8: C7 1.390, C9 1.392, H23 1.083
C9: C8 1.392, C10 1.388, H24 1.081
C10: C9 1.388, C11 1.394, H25 1.081
C11: C10 1.394, C12 1.387, H26 1.080
C12: C7 1.395, C11 1.387, H27 1.083

Aromatic bonds: C7:C8, C7:C12, C8:C9, C9:C10, C10:C11, C11:C12

SMILES: CC(C)C[C@H](Cl)c1ccccc1